Reaction enthalpies from bond strengths, calculated (gas phase, 298.15 K, bond dissociation enthalpies in kJ/mol, machine-learned potential, ±2 kJ/mol)

NCC1CCOCC1 + CCl -> CC1CCOCC1 + NCCl: ΔH -16.3 kJ/mol
  broken: C-C in NCC1CCOCC1 342.0, C-Cl in CCl 349.7
  formed: C-C in CC1CCOCC1 365.2, C-Cl in NCCl 342.8

CCC(C)=CCN + OO -> CCC(O)=CCN + CO: ΔH -241.0 kJ/mol
  broken: C-C in CCC(C)=CCN 408.1, O-O in OO 209.5
  formed: C-O in CCC(O)=CCN 474.5, C-O in CO 384.1